Isomers (calculated, isolated molecules, 298.15 K, ±1 kJ/mol)

C6H4F9NO2:

| isomer | relative enthalpy (kJ/mol) |
| --- | --- |
| FC(F)[C@@]1(F)N[C@@H](OC(F)(F)F)[C@H](C(F)(F)F)O1 | 0.0 |
| FC(F)[C@@]1(F)N[C@H](OC(F)(F)F)[C@@H](C(F)(F)F)O1 | 0.3 |
| FC(F)[C@@]1(F)N[C@H](OC(F)(F)F)[C@H](C(F)(F)F)O1 | 6.6 |
| FC(F)[C@@]1(F)N[C@@H](OC(F)(F)F)[C@@H](C(F)(F)F)O1 | 7.9 |

C6H5FN2O2:

| isomer | relative enthalpy (kJ/mol) |
| --- | --- |
| N#CC[C@@H]1C(=O)NC(=O)[C@H]1F | 0.0 |
| N#CC[C@@H]1C(=O)NC(=O)[C@@H]1F | 3.6 |

C6H10O2S:

| isomer | relative enthalpy (kJ/mol) |
| --- | --- |
| C=C(CO)CO/C=C\S | 0.0 |
| C=C(CO)CO/C=C/S | 3.8 |

C6H12O2S:

| isomer | relative enthalpy (kJ/mol) |
| --- | --- |
| O[C@@H]1CC[C@@H](S)C[C@@H]1O | 0.0 |
| O[C@@H]1CC[C@@H](S)C[C@H]1O | 0.4 |
| O[C@@H]1CC[C@H](S)C[C@@H]1O | 0.4 |
| O[C@@H]1CC[C@H](S)C[C@H]1O | 5.2 |

C11H16FNO2S:

| isomer | relative enthalpy (kJ/mol) |
| --- | --- |
| CS[C@@]1([C@H](O)c2cnco2)CCCC[C@@H]1F | 0.0 |
| CS[C@@]1([C@@H](O)c2cnco2)CCCC[C@@H]1F | 0.2 |
| CS[C@@]1([C@@H](O)c2cnco2)CCCC[C@H]1F | 0.8 |
| CS[C@@]1([C@H](O)c2cnco2)CCCC[C@H]1F | 5.2 |

C12H14N4O5S:

| isomer | relative enthalpy (kJ/mol) |
| --- | --- |
| O=S(=O)(N[C@@H]1C[C@H](O)c2cccc(CCO)c21)c1nnno1 | 0.0 |
| O=S(=O)(N[C@@H]1C[C@@H](O)c2cccc(CCO)c21)c1nnno1 | 4.4 |

C20H36N2O:

| isomer | relative enthalpy (kJ/mol) |
| --- | --- |
| CN[C@@H]1CC[C@@H]2C[C@@H](C(C)(C)C)C[C@H]2[C@@H]1C(=O)[C@@H]1CCCNC1 | 0.0 |
| CN[C@@H]1CC[C@@H]2C[C@@H](C(C)(C)C)C[C@H]2[C@H]1C(=O)[C@H]1CCCNC1 | 9.2 |
| CN[C@@H]1CC[C@@H]2C[C@@H](C(C)(C)C)C[C@@H]2[C@H]1C(=O)[C@@H]1CCCNC1 | 15.7 |
| CN[C@@H]1CC[C@@H]2C[C@@H](C(C)(C)C)C[C@@H]2[C@@H]1C(=O)[C@@H]1CCCNC1 | 28.9 |

C7H11FO2:

| isomer | relative enthalpy (kJ/mol) |
| --- | --- |
| COC(=O)[C@@H]1CC[C@@H](F)C1 | 0.0 |
| COC(=O)[C@@H]1CC[C@H](F)C1 | 4.0 |